## Torsional profiles, calculated (gas phase, the rest relaxed at each angle, atoms numbered as in the SMILES, hydrogens last, ±0.4 kJ/mol)

### C=C(C)CC=N

C1-C2-C4-C5 angle (degrees): torsional energy (kJ/mol)
0: 3.6
60: 7.7
120: 0.5
180: 15.6
240: 0.5
300: 7.7

### CN(C)CC=O

C1-N2-C4-C5 angle (degrees): torsional energy (kJ/mol)
0: 30.8
60: 1.5
120: 11.7
180: 2.1
240: 11.7
300: 1.5

### CCO[SiH3]

C1-C2-O3-Si4 angle (degrees): torsional energy (kJ/mol)
0: 8.6
60: 2.9
120: 2.3
180: 0.0
240: 2.3
300: 2.9